Electron affinities of radicals (computed, isolated molecules, 298.15 K, ±2 kJ/mol)

radical,anion,electron affinity (kJ/mol)
[CH2]C(=O)NCC(O)[Si](C)(C)C,[CH2-]C(=O)NCC(O)[Si](C)(C)C,206
CC(=O)[N]CC(O)[Si](C)(C)C,CC(=O)[N-]CC(O)[Si](C)(C)C,304
CC(=O)NCC([O])[Si](C)(C)C,CC(=O)NCC([O-])[Si](C)(C)C,208
[CH2]C(=O)NCCO,[CH2-]C(=O)NCCO,166
CC(=O)[N]CCO,CC(=O)[N-]CCO,292
CC(=O)NCC[O],CC(=O)NCC[O-],240
[CH2]C(=O)OC(C)O,[CH2-]C(=O)OC(C)O,203
[CH2]C(=O)OC(O)CCC(=O)O,[CH2-]C(=O)OC(O)CCC(=O)O,223
CC(=O)OC(O)C[CH]C(=O)O,CC(=O)OC(O)C[CH-]C(=O)O,201
CC(=O)OC(O)CCC([O])=O,CC(=O)OC(O)CCC(=O)[O-],390
[CH2]C(=O)OC(O)Cc1ccc(C)cc1,[CH2-]C(=O)OC(O)Cc1ccc(C)cc1,214
[CH2]C(=O)OC(O)Cc1ccncc1,[CH2-]C(=O)OC(O)Cc1ccncc1,231